Torsional energies, computed (isolated molecules, the rest relaxed at each angle, atoms numbered as in the SMILES, hydrogens last, ±0.4 kJ/mol)

N=C(N)C[SiH3]

N1-C2-C4-Si5 angle (degrees)  energy (kJ/mol)
0                             0
30                            2
60                            4
90                            3
120                           4
150                           10
180                           19
210                           10
240                           4
270                           3
300                           4
330                           2

[C-]#[N+]CCC

N2-C3-C4-C5 angle (degrees)  energy (kJ/mol)
0                            19
30                           10
60                           0
90                           7
120                          16
150                          8
180                          1
210                          8
240                          16
270                          7
300                          0
330                          10